Computed proton affinities of C#CCCc1cccc(SC)c1 (isolated molecules, 298.15 K, machine-learned potential, ±2 kJ/mol):

ion formed	atom	proton affinity (kJ/mol)
C#CCCc1cccc([SH+]C)c1	S	856.5